Distorted molecules, calculated forces (eV/Å, ±0.009) and positions (Å). Atoms in the order of the SMILES, hydrogens last

BrCOCOCOc1ccccc1

Energy above the relaxed shape: 0.501 eV

24
forces, positions
Br 0.013 0.279 -0.209 0.485 1.645 -3.739
C -1.108 -0.047 0.301 -0.106 0.311 -2.450
O -1.657 -0.536 -0.200 0.644 -0.839 -2.544
C 0.958 1.854 -0.104 1.917 -0.776 -2.061
O -0.582 -1.056 0.902 2.042 -0.370 -0.728
C -0.307 1.296 1.437 1.667 -1.373 0.209
O 1.889 -1.777 -1.522 0.247 -1.481 0.436
C 0.811 1.392 0.693 -0.446 -0.499 0.982
C 1.319 1.103 -0.019 0.129 0.706 1.372
C 2.126 0.893 -0.445 -0.659 1.688 1.994
C -0.287 -1.871 -0.456 -1.984 1.497 2.225
C 1.161 -1.001 -1.099 -2.537 0.268 1.864
C -1.368 2.263 1.474 -1.770 -0.743 1.201
H 1.269 0.084 0.079 -1.183 0.087 -2.675
H 0.050 -0.043 -0.167 -0.026 0.787 -1.471
H 0.585 -1.091 -0.206 2.318 -1.742 -2.200
H 0.128 -0.332 -0.064 2.467 0.004 -2.602
H -0.559 -0.567 -1.224 2.163 -1.057 1.184
H 0.037 0.249 -0.051 1.954 -2.378 -0.107
H -1.647 -0.404 0.324 1.220 0.938 1.157
H -0.444 -0.784 -0.109 -0.168 2.652 2.243
H -0.890 1.133 0.698 -2.575 2.221 2.679
H -0.913 -0.107 0.203 -3.559 0.066 2.038
H -0.583 -0.929 -0.235 -2.173 -1.668 0.909

C=C[C@H](S)O/C=C\NC(C)=O

Energy above the relaxed shape: 1.243 eV

22
forces, positions
C 3.703 -2.716 -0.328 -1.907 -1.770 1.630
C -3.876 -0.310 0.216 -0.743 -2.524 1.466
C -1.736 3.040 4.708 0.578 -2.053 1.088
S -0.056 0.009 1.302 1.760 -2.485 2.383
O 2.074 2.390 -1.769 0.455 -0.683 0.918
C 0.109 -1.296 1.809 1.641 -0.061 0.317
C 2.327 -0.261 0.710 1.535 0.934 -0.576
N -0.017 -0.680 0.716 0.319 1.351 -1.052
C -2.930 -0.352 0.343 0.208 2.352 -1.930
C -2.896 0.189 -1.368 -1.174 2.719 -2.301
O 3.553 1.760 -1.402 1.107 2.924 -2.414
H -0.652 -0.376 0.187 -2.823 -2.226 1.890
H -0.193 1.960 -0.152 -1.804 -0.746 1.554
H -0.072 0.114 0.126 -0.811 -3.606 1.541
H 1.961 -2.646 -4.813 0.936 -2.481 0.297
H 0.613 -0.294 -0.809 0.957 -2.071 3.429
H -1.637 0.695 -0.940 2.620 -0.416 0.797
H -2.169 -0.913 0.238 2.510 1.475 -0.879
H 0.038 -0.079 0.056 -0.509 0.921 -0.681
H 1.006 0.347 -0.353 -2.014 2.118 -1.851
H 0.557 -0.400 0.201 -1.431 3.772 -2.093
H 0.293 -0.183 1.322 -1.293 2.664 -3.429

C=CCNC(=O)Cc1ccc(C(F)(F)F)cc1

Energy above the relaxed shape: 0.821 eV

29
forces, positions
C 0.023 0.013 -0.005 1.639 2.131 -3.175
C -0.033 0.009 0.038 0.526 1.510 -2.791
C -0.003 -0.008 -0.031 0.025 0.243 -3.412
N 0.002 0.008 0.018 -0.086 -0.829 -2.436
C -0.020 0.017 -0.009 -1.227 -1.006 -1.718
O 0.034 -0.019 0.016 -2.268 -0.423 -1.966
C 0.012 0.007 0.002 -1.102 -1.965 -0.547
C -0.021 -0.013 -0.034 -0.665 -1.211 0.686
C 0.010 -0.017 0.050 -1.442 -0.160 1.174
C 0.004 0.132 0.046 -1.036 0.557 2.292
C 0.732 0.127 0.030 0.157 0.227 2.928
C 1.946 0.755 0.416 0.602 0.966 4.153
F -4.558 -1.041 0.220 2.169 1.321 4.095
F 0.796 0.604 -0.682 0.417 0.239 5.265
F 1.046 -0.566 -0.105 -0.061 2.114 4.322
C 0.082 -0.063 0.041 0.939 -0.819 2.452
C -0.008 -0.030 0.011 0.526 -1.531 1.334
H 0.004 0.001 -0.003 2.245 1.741 -3.983
H -0.003 -0.008 -0.005 1.969 3.044 -2.702
H 0.014 -0.007 -0.019 -0.073 1.908 -1.979
H 0.003 -0.005 0.001 -0.974 0.387 -3.821
H -0.007 0.006 0.007 0.688 -0.076 -4.215
H -0.010 -0.003 -0.005 0.767 -1.195 -2.049
H -0.008 0.000 0.004 -0.391 -2.760 -0.768
H 0.008 0.005 0.000 -2.084 -2.409 -0.394
H -0.001 0.004 0.009 -2.360 0.100 0.665
H -0.017 0.018 -0.013 -1.638 1.371 2.664
H -0.020 0.053 -0.017 1.866 -1.070 2.949
H -0.007 0.023 0.012 1.135 -2.347 0.966

O/N=C(/CF)c1ccc(F)cc1

Energy above the relaxed shape: 0.273 eV

19
forces, positions
O -0.040 -0.007 -0.011 2.275 1.339 -1.038
N 0.020 -0.021 0.046 1.134 1.378 -1.834
C 0.007 0.017 -0.046 0.128 0.764 -1.322
C -0.029 0.025 0.046 -1.091 0.851 -2.195
F 0.021 -0.027 -0.008 -2.003 1.759 -1.658
C -0.020 -0.003 0.045 0.058 0.028 -0.042
C -0.066 0.039 -0.015 1.131 -0.730 0.440
C -0.044 -0.267 0.439 1.014 -1.451 1.621
C -0.204 -1.310 2.202 -0.178 -1.395 2.320
F 0.285 1.819 -3.062 -0.297 -2.148 3.583
C -0.017 -0.263 0.428 -1.261 -0.661 1.874
C 0.070 0.011 -0.053 -1.138 0.042 0.684
H 0.013 0.008 -0.011 2.884 1.888 -1.538
H 0.005 0.005 -0.016 -0.806 1.208 -3.179
H -0.001 -0.011 -0.008 -1.598 -0.110 -2.261
H 0.010 -0.012 0.016 2.056 -0.763 -0.111
H 0.012 0.007 -0.015 1.830 -2.046 2.001
H -0.028 0.010 0.000 -2.173 -0.645 2.449
H 0.006 -0.017 0.023 -1.976 0.623 0.325

NC(=O)[C@H](O)/C=C\C(=O)B(O)O

Energy above the relaxed shape: 1.919 eV

20
forces, positions
N 4.647 2.722 0.123 -2.899 0.669 -0.569
C -2.810 -3.409 -0.672 -1.656 1.379 -0.636
O 0.707 2.348 1.291 -1.444 2.352 -0.010
C -4.275 5.428 -3.053 -0.618 0.733 -1.617
O 0.555 -5.015 2.902 -0.952 -0.444 -2.124
C 4.861 1.521 0.856 0.651 1.042 -1.139
C -0.315 -2.948 2.177 1.373 0.436 -0.214
C -0.953 -0.373 -0.735 0.886 -0.736 0.617
O 1.001 1.072 -0.102 -0.137 -1.421 0.333
B 2.523 1.970 -0.991 1.649 -1.292 1.931
O -3.336 -2.021 -0.330 1.174 -2.343 2.559
O -2.932 -0.345 -1.438 2.921 -0.720 2.243
H -1.679 0.789 1.145 -3.630 1.012 -0.052
H -0.714 -2.811 -1.955 -2.932 -0.081 -1.138
H 0.176 -1.654 1.754 -0.766 1.522 -2.535
H -0.711 1.618 -2.863 -0.743 -1.095 -1.251
H -0.889 -0.235 -0.372 1.226 1.914 -1.489
H 0.236 0.655 -0.168 2.368 0.694 0.090
H 3.052 1.330 1.124 0.254 -2.676 2.154
H 0.857 -0.641 1.306 3.236 -1.171 2.997

CSC(=O)Cc1ccccc1

Energy above the relaxed shape: 3.418 eV

21
forces, positions
C -3.985 -2.296 11.357 -1.416 3.236 -1.918
S -2.421 2.807 -0.985 -0.015 2.696 -0.598
C 0.205 -6.092 -4.388 0.417 1.308 -1.333
O 1.892 3.078 5.062 -0.037 0.731 -2.454
C -3.957 -1.821 -3.596 1.489 0.506 -0.464
C -1.926 -1.380 2.626 0.874 -0.595 0.297
C 0.241 -0.214 -1.361 0.629 -0.419 1.732
C 2.440 4.452 -2.211 -0.050 -1.441 2.533
C -0.978 -3.465 -2.489 -0.471 -2.499 1.857
C 2.867 6.582 5.070 -0.300 -2.757 0.404
C -1.335 -0.760 1.153 0.403 -1.785 -0.326
H 4.720 1.047 -9.150 -0.988 3.368 -2.706
H -0.193 -0.013 -0.087 -1.776 4.159 -1.477
H 0.725 0.860 -0.603 -2.154 2.407 -1.803
H 2.745 3.792 3.360 1.901 1.009 0.255
H 1.381 -0.369 -1.199 2.162 0.096 -1.143
H -0.408 -1.399 -0.558 0.956 0.563 2.199
H -0.379 -0.577 1.009 -0.193 -1.135 3.533
H -0.293 -0.254 0.032 -0.963 -3.279 2.412
H -2.023 -4.457 -2.308 -0.698 -3.578 0.080
H 0.682 0.478 -0.733 0.369 -1.966 -1.377